Reaction enthalpies from bond strengths (calculated, gas phase, 298.15 K, bond dissociation enthalpies in kJ/mol, machine-learned potential, ±2 kJ/mol):

COCCCCCC(N)=O + hydrogen peroxide, OO → COCCCCCO + NC(=O)O
Broken: C-C in COCCCCCC(N)=O 367.0, O-O in hydrogen peroxide, OO 209.5
Formed: C-O in COCCCCCO 394.3, C-O in NC(=O)O 457.1
ΔH = 576.5 - 851.4 = -274.9 kJ/mol

CCC(N)CS + chlorine, ClCl → SCCl + CCC(N)Cl
Broken: C-C in CCC(N)CS 326.0, Cl-Cl in chlorine, ClCl 242.0
Formed: C-Cl in SCCl 318.0, C-Cl in CCC(N)Cl 351.1
ΔH = 568.0 - 669.1 = -101.1 kJ/mol